Calculated positions (Å), relaxed molecules. Atoms in the order of the SMILES, hydrogens last

CC(=O)NC(=O)/C=C\[C@@H](O)c1ccc(N)cc1

Double bonds: C2=O3, C5=O6, C7=C8
Aromatic bonds: C11:C12, C11:C17, C12:C13, C13:C14, C14:C16, C16:C17

atom,x (Å),y (Å),z (Å)
C1,2.07,4.08,-0.44
C2,1.55,4.20,0.95
O3,1.52,5.24,1.57
N4,1.07,3.04,1.59
C5,1.00,1.74,1.12
O6,1.39,1.41,0.02
C7,0.39,0.82,2.11
C8,0.38,-0.51,2.01
C9,0.94,-1.37,0.91
O10,1.43,-2.53,1.58
C11,-0.15,-1.71,-0.08
C12,-0.20,-1.08,-1.32
C13,-1.22,-1.37,-2.22
C14,-2.20,-2.31,-1.90
N15,-3.19,-2.65,-2.83
C16,-2.15,-2.94,-0.66
C17,-1.14,-2.64,0.24
H18,1.31,3.68,-1.10
H19,2.91,3.39,-0.48
H20,2.38,5.07,-0.76
H21,0.74,3.23,2.52
H22,-0.07,1.27,2.98
H23,-0.10,-1.08,2.80
H24,1.74,-0.84,0.40
H25,1.69,-3.16,0.90
H26,0.55,-0.34,-1.58
H27,-1.24,-0.88,-3.19
H28,-4.04,-3.00,-2.42
H29,-3.38,-1.93,-3.51
H30,-2.90,-3.68,-0.40
H31,-1.10,-3.15,1.20

C[S@@](=O)CSCF

Double bond: S2=O3

atom,x (Å),y (Å),z (Å)
C1,1.82,-0.68,1.14
S2,1.43,0.63,-0.02
O3,1.32,-0.01,-1.35
C4,-0.27,0.96,0.56
S5,-1.42,-0.41,0.42
C6,-1.83,-0.27,-1.32
F7,-2.66,0.81,-1.56
H8,1.08,-1.47,1.03
H9,1.82,-0.27,2.15
H10,2.81,-1.03,0.87
H11,-0.63,1.81,-0.02
H12,-0.20,1.26,1.61
H13,-2.36,-1.18,-1.58
H14,-0.92,-0.15,-1.91

O=CC[SiH2]C1CCC1

Double bond: O1=C2

atom,x (Å),y (Å),z (Å)
O1,2.06,-0.24,-2.19
C2,2.09,0.80,-1.57
C3,2.36,0.90,-0.11
Si4,0.74,1.01,0.86
C5,-0.31,-0.50,0.61
C6,-0.95,-0.75,-0.79
C7,-2.22,-1.25,-0.07
C8,-1.75,-0.51,1.20
H9,1.89,1.75,-2.09
H10,2.91,0.02,0.23
H11,2.93,1.80,0.10
H12,1.08,1.22,2.28
H13,-0.01,2.19,0.38
H14,0.22,-1.40,0.93
H15,-1.15,0.19,-1.31
H16,-0.43,-1.42,-1.46
H17,-2.18,-2.33,0.08
H18,-3.19,-0.99,-0.49
H19,-2.17,0.50,1.24
H20,-1.90,-0.98,2.16